Bond strengths of Nc1ccc2ccoc2c1, calculated (gas phase, 298.15 K, ±0.02 eV)

bond: radicals formed, bond dissociation enthalpy (eV)
- C-N: [NH2] + [c]1ccc2ccoc2c1, 4.496
- N-H: [NH]c1ccc2ccoc2c1 + [H], 3.851
- C-H: Nc1[c]cc2ccoc2c1 + [H], 4.931
- C-H: Nc1c[c]c2ccoc2c1 + [H], 4.911
- C-H: Nc1ccc2[c]coc2c1 + [H], 5.200
- C-H: Nc1ccc2c[c]oc2c1 + [H], 5.188
- C-H: Nc1[c]c2occc2cc1 + [H], 5.020